Calculated electron affinities of radicals (gas phase, 298.15 K, ±0.5 kcal/mol)

| radical | anion | electron affinity (kcal/mol) |
| --- | --- | --- |
| C=CCCCC[CH]C(=O)OC | C=CCCCC[CH-]C(=O)OC | 39.7 |
| C#C[C](O)C(=O)OCCl | C#C[C-](O)C(=O)OCCl | 43.7 |
| [NH]c1cccc2cc(C(F)(F)F)[nH]c12 | [NH-]c1cccc2cc(C(F)(F)F)[nH]c12 | 44.6 |
| CS[C]1CC(Br)OC1=O | CS[C-]1CC(Br)OC1=O | 52.4 |
| O=C(O)[C]1CCCCC1[N+](=O)[O-] | O=C(O)[C-]1CCCCC1[N+](=O)[O-] | 54.4 |
| Nc1cccc2c1[N]C(C(F)(F)F)=C2 | Nc1cccc2cc(C(F)(F)F)[n-]c12 | 63.2 |
| C#CC([O])C(=O)OCCl | C#CC([O-])C(=O)OCCl | 72.5 |
| [C]#CC(O)C(=O)OCCl | [C-]#CC(O)C(=O)OCCl | 84.2 |
| [O]C(=O)C1CCCCC1[N+](=O)[O-] | O=C([O-])C1CCCCC1[N+](=O)[O-] | 91.6 |